# Bond strengths (computed, isolated molecules, 298.15 K, some bonds left out, machine-learned potential, ±2 kJ/mol)

## CC(=O)N1CCC(F)C1

| bond | radicals formed | bond dissociation enthalpy (kJ/mol) |
| --- | --- | --- |
| C-C | methyl radical, [CH3] + O=[C]N1CCC(F)C1 | 368.2 |
| C-N | acetyl radical, C[C]=O + FC1CC[N]C1 | 377.8 |
| C-F | CC(=O)N1C[CH]CC1 + fluorine atom, [F] | 476.9 |
| C-H | [CH2]C(=O)N1CCC(F)C1 + hydrogen atom, [H] | 412.8 |
| C-H | CC(=O)N1[CH]CC(F)C1 + hydrogen atom, [H] | 382.9 |
| C-H | CC(=O)N1C[CH]C(F)C1 + hydrogen atom, [H] | 419.3 |
| C-H | CC(=O)N1CC[C](F)C1 + hydrogen atom, [H] | 422.8 |
| C-H | CC(=O)N1[CH]C(F)CC1 + hydrogen atom, [H] | 375.7 |

## CC(=O)N1CCC(N(C)C)C1

| bond | radicals formed | bond dissociation enthalpy (kJ/mol) |
| --- | --- | --- |
| C-C | methyl radical, [CH3] + CN(C)C1CCN([C]=O)C1 | 366.8 |
| C-N | acetyl radical, C[C]=O + CN(C)C1CC[N]C1 | 379.5 |
| C-N | CC(=O)N1C[CH]CC1 + C[N]C | 330.9 |
| C-N | C[N]C1CCN(C(C)=O)C1 + methyl radical, [CH3] | 327.4 |
| C-H | [CH2]C(=O)N1CCC(N(C)C)C1 + hydrogen atom, [H] | 412.5 |
| C-H | CC(=O)N1[CH]CC(N(C)C)C1 + hydrogen atom, [H] | 379.1 |
| C-H | CC(=O)N1C[CH]C(N(C)C)C1 + hydrogen atom, [H] | 416.4 |
| C-H | CC(=O)N1CC[C](N(C)C)C1 + hydrogen atom, [H] | 383.0 |
| C-H | [CH2]N(C)C1CCN(C(C)=O)C1 + hydrogen atom, [H] | 389.6 |
| C-H | CC(=O)N1[CH]C(N(C)C)CC1 + hydrogen atom, [H] | 383.4 |

## CC(=O)N1CCC(N)C1

| bond | radicals formed | bond dissociation enthalpy (kJ/mol) |
| --- | --- | --- |
| C-C | methyl radical, [CH3] + NC1CCN([C]=O)C1 | 367.3 |
| C-N | acetyl radical, C[C]=O + NC1CC[N]C1 | 380.3 |
| C-N | CC(=O)N1C[CH]CC1 + amino radical, [NH2] | 361.5 |
| C-H | [CH2]C(=O)N1CCC(N)C1 + hydrogen atom, [H] | 415.3 |
| C-H | CC(=O)N1[CH]CC(N)C1 + hydrogen atom, [H] | 381.2 |
| C-H | CC(=O)N1C[CH]C(N)C1 + hydrogen atom, [H] | 418.0 |
| C-H | CC(=O)N1CC[C](N)C1 + hydrogen atom, [H] | 386.6 |
| N-H | CC(=O)N1CCC([NH])C1 + hydrogen atom, [H] | 423.5 |
| C-H | CC(=O)N1[CH]C(N)CC1 + hydrogen atom, [H] | 382.2 |

## CC(=O)N1CCC(O)C1

| bond | radicals formed | bond dissociation enthalpy (kJ/mol) |
| --- | --- | --- |
| C-C | methyl radical, [CH3] + O=[C]N1CCC(O)C1 | 368.3 |
| C-N | acetyl radical, C[C]=O + OC1CC[N]C1 | 380.6 |
| C-O | CC(=O)N1C[CH]CC1 + hydroxyl radical, [OH] | 399.3 |
| C-H | [CH2]C(=O)N1CCC(O)C1 + hydrogen atom, [H] | 415.3 |
| C-H | CC(=O)N1[CH]CC(O)C1 + hydrogen atom, [H] | 384.0 |
| C-H | CC(=O)N1C[CH]C(O)C1 + hydrogen atom, [H] | 419.6 |
| C-H | CC(=O)N1CC[C](O)C1 + hydrogen atom, [H] | 402.5 |
| O-H | CC(=O)N1CCC([O])C1 + hydrogen atom, [H] | 444.7 |
| C-H | CC(=O)N1[CH]C(O)CC1 + hydrogen atom, [H] | 382.1 |

## CC(=O)N1CCC([N+](=O)[O-])C1

| bond | radicals formed | bond dissociation enthalpy (kJ/mol) |
| --- | --- | --- |
| C-C | methyl radical, [CH3] + O=[C]N1CCC([N+](=O)[O-])C1 | 370.6 |
| C-N | acetyl radical, C[C]=O + O=[N+]([O-])C1CC[N]C1 | 374.2 |
| C-H | [CH2]C(=O)N1CCC([N+](=O)[O-])C1 + hydrogen atom, [H] | 412.8 |
| C-H | CC(=O)N1[CH]CC([N+](=O)[O-])C1 + hydrogen atom, [H] | 384.4 |
| C-H | CC(=O)N1C[CH]C([N+](=O)[O-])C1 + hydrogen atom, [H] | 415.9 |
| C-H | CC(=O)N1CC[C]([N+](=O)[O-])C1 + hydrogen atom, [H] | 397.0 |
| C-H | CC(=O)N1[CH]C([N+](=O)[O-])CC1 + hydrogen atom, [H] | 371.4 |
| C-N | CC(=O)N1C[CH]CC1 + O=[N+][O-] | 252.0 |

## CC(=O)NC1CCN(Br)C1

| bond | radicals formed | bond dissociation enthalpy (kJ/mol) |
| --- | --- | --- |
| C-C | methyl radical, [CH3] + O=[C]NC1CCN(Br)C1 | 371.0 |
| C-N | acetyl radical, C[C]=O + [NH]C1CCN(Br)C1 | 405.0 |
| C-N | CC([NH])=O + BrN1C[CH]CC1 | 396.2 |
| Br-N | CC(=O)NC1CC[N]C1 + bromine atom, [Br] | 190.6 |
| C-H | [CH2]C(=O)NC1CCN(Br)C1 + hydrogen atom, [H] | 411.6 |
| N-H | CC(=O)[N]C1CCN(Br)C1 + hydrogen atom, [H] | 447.8 |
| C-H | CC(=O)N[C]1CCN(Br)C1 + hydrogen atom, [H] | 392.1 |
| C-H | CC(=O)NC1[CH]CN(Br)C1 + hydrogen atom, [H] | 413.6 |

## CC(=O)NC1CCN(C#N)C1

| bond | radicals formed | bond dissociation enthalpy (kJ/mol) |
| --- | --- | --- |
| C-C | methyl radical, [CH3] + N#CN1CCC(N[C]=O)C1 | 372.8 |
| C-N | acetyl radical, C[C]=O + N#CN1CCC([NH])C1 | 406.4 |
| C-N | CC([NH])=O + N#CN1C[CH]CC1 | 395.3 |
| C-N | CC(=O)NC1CC[N]C1 + [C]#N | 452.6 |
| C-H | [CH2]C(=O)NC1CCN(C#N)C1 + hydrogen atom, [H] | 411.8 |
| N-H | CC(=O)[N]C1CCN(C#N)C1 + hydrogen atom, [H] | 451.7 |
| C-H | CC(=O)N[C]1CCN(C#N)C1 + hydrogen atom, [H] | 392.5 |
| C-H | CC(=O)NC1[CH]CN(C#N)C1 + hydrogen atom, [H] | 414.7 |
| C-H | CC(=O)NC1C[CH]N(C#N)C1 + hydrogen atom, [H] | 387.6 |
| C-H | CC(=O)NC1[CH]N(C#N)CC1 + hydrogen atom, [H] | 388.2 |

## CC(=O)NC1CCN(C(=O)O)C1

| bond | radicals formed | bond dissociation enthalpy (kJ/mol) |
| --- | --- | --- |
| C-C | methyl radical, [CH3] + O=[C]NC1CCN(C(=O)O)C1 | 371.0 |
| C-N | acetyl radical, C[C]=O + [NH]C1CCN(C(=O)O)C1 | 407.0 |
| C-N | CC([NH])=O + O=C(O)N1C[CH]CC1 | 399.8 |
| C-N | CC(=O)NC1CC[N]C1 + O=[C]O | 403.3 |
| C-O | CC(=O)NC1CCN([C]=O)C1 + hydroxyl radical, [OH] | 456.7 |
| C-H | [CH2]C(=O)NC1CCN(C(=O)O)C1 + hydrogen atom, [H] | 415.3 |
| N-H | CC(=O)[N]C1CCN(C(=O)O)C1 + hydrogen atom, [H] | 449.7 |
| C-H | CC(=O)N[C]1CCN(C(=O)O)C1 + hydrogen atom, [H] | 395.9 |
| C-H | CC(=O)NC1[CH]CN(C(=O)O)C1 + hydrogen atom, [H] | 418.3 |
| C-H | CC(=O)NC1C[CH]N(C(=O)O)C1 + hydrogen atom, [H] | 386.4 |
| O-H | CC(=O)NC1CCN(C([O])=O)C1 + hydrogen atom, [H] | 457.6 |
| C-H | CC(=O)NC1[CH]N(C(=O)O)CC1 + hydrogen atom, [H] | 387.2 |